Electron affinities of radicals (computed, gas phase, 298.15 K, ±0.6 kcal/mol)

radical: anion, electron affinity (kcal/mol)
[CH2]C(=O)Nc1cccc(OCS)c1: [CH2-]C(=O)Nc1cccc(OCS)c1, 50.6
CC(=O)[N]c1cccc(OCS)c1: CC(=O)[N-]c1cccc(OCS)c1, 66.9
CC(=O)Nc1cccc(OC[S])c1: CC(=O)Nc1cccc(OC[S-])c1, 59.0
[CH2]C(=O)Nc1cccc(OC[N+](=O)[O-])c1: [CH2-]C(=O)Nc1cccc(OC[N+](=O)[O-])c1, 50.6
CC(=O)[N]c1cccc(OC[N+](=O)[O-])c1: CC(=O)[N-]c1cccc(OC[N+](=O)[O-])c1, 68.7
[CH2]C(=O)Nc1cccc(OCc2ccccc2)c1: [CH2-]C(=O)Nc1cccc(OCc2ccccc2)c1, 47.8
CC(=O)[N]c1cccc(OCc2ccccc2)c1: CC(=O)[N-]c1cccc(OCc2ccccc2)c1, 63.3
[CH2]C(=O)OCOc1cccc(-c2ccccc2)c1: [CH2-]C(=O)OCOc1cccc(-c2ccccc2)c1, 50.3
[CH2]C(=O)OCOc1cccc(C(=O)O)c1: [CH2-]C(=O)OCOc1cccc(C(=O)O)c1, 55.1
CC(=O)OCOc1cccc(C([O])=O)c1: CC(=O)OCOc1cccc(C(=O)[O-])c1, 86.1
[CH2]C(=O)OCOc1cccc(C(C)=O)c1: [CH2-]C(=O)OCOc1cccc(C(C)=O)c1, 54.2
[CH2]C(=O)c1cccc(OCOC(C)=O)c1: [CH2-]C(=O)c1cccc(OCOC(C)=O)c1, 53.2
[CH2]C(=O)OCOc1cccc(C(F)(F)F)c1: [CH2-]C(=O)OCOc1cccc(C(F)(F)F)c1, 56.7
[CH2]C(=O)OCOc1cccc(C2CC2)c1: [CH2-]C(=O)OCOc1cccc(C2CC2)c1, 49.7